**Electron affinities of radicals (calculated, isolated molecules, 298.15 K, ±2 kJ/mol)**

| radical | anion | electron affinity (kJ/mol) |
| --- | --- | --- |
| [O]C1CCC(O)C(O)C1 | [O-]C1CCC(O)C(O)C1 | 261.8 |
| [O]C1CCC(O)CC1O | [O-]C1CCC(O)CC1O | 243.0 |
| [O]C1CC(O)CCC1O | [O-]C1CC(O)CCC1O | 293.3 |